# Computed enthalpies of isomers of C12H19N7O2S2 (isolated molecules, 298.15 K, machine-learned potential, ±4 kJ/mol)

| isomer | enthalpy above the lowest of these (kJ/mol) |
| --- | --- |
| C#C[C@@H]1CC[C@@](N)([C@H](CS)c2nncnc2S(N)(=O)=O)NCN1 | 231.1 |
| CC[C@@](c1c[nH]cn1)(n1nnnc1SC)S(=O)(=O)NC1CCC1 | 112.1 |
| O=S(=O)(Nc1ncns1)[C@@H](CCc1cnn[nH]1)[C@H]1CCCNC1 | 0.0 |